Computed positions (Å) and forces (eV/Å, ±0.009), a distorted molecule. Atoms in the order of the SMILES, hydrogens last

CC(C)[C@H]1O[C@H]1F:

Energy above the relaxed shape: 0.263 eV

{"atoms": ["C", "C", "C", "C", "O", "C", "F", "H", "H", "H", "H", "H", "H", "H", "H", "H"],
 "positions": [[-0.053, -0.483, 1.578], [0.48, -0.175, 0.148], [1.409, 1.069, 0.226], [-0.739, 0.237, -0.68], [-0.515, 0.245, -2.121], [-1.34, -0.727, -1.586], [-0.846, -1.99, -1.621], [0.788, -0.717, 2.228], [-0.709, -1.353, 1.543], [-0.606, 0.343, 2.031], [0.938, -0.964, -0.264], [2.288, 0.821, 0.819], [0.936, 1.943, 0.677], [1.734, 1.336, -0.777], [-1.349, 1.07, -0.34], [-2.376, -0.722, -1.897]],
 "forces": [[0.422, -0.501, -0.557], [-2.914, 4.923, 2.566], [0.144, -0.819, -0.316], [0.693, -0.754, -0.083], [-0.103, 0.027, -0.108], [-0.086, 0.094, -0.062], [0.013, -0.012, 0.016], [-0.037, -0.026, 0.078], [-0.024, -0.018, 0.11], [0.11, 0.059, -0.278], [1.644, -2.85, -1.49], [0.069, 0.077, 0.004], [-0.195, -0.226, -0.005], [0.078, 0.084, 0.001], [0.195, -0.048, 0.146], [-0.008, -0.01, -0.02]]}